Calculated proton affinities of CCc1cc(C(=O)OC)c(N)o1 (isolated molecules, 298.15 K, machine-learned potential, ±0.02 eV)

ion formed	atom	proton affinity (eV)
CCc1cc(C(=[OH+])OC)c(N)o1	O	9.289
CCc1cc(C(=O)OC)c([NH3+])o1	N	9.090